Calculated conformers of O=C(CC1CC1)OP(=O)(O)O (isolated molecules, atoms numbered as in the SMILES, hydrogens last, ±0.4 kJ/mol)

{"conformer": "1", "shape": "O1-C2-C3-C4 7°; C2-C3-C4-C5 156°; O1-C2-O7-P8 13°; C2-O7-P8-O9 79°; O7-P8-O10-H19 54°; hydrogen bond O10-H···O1 1.99 Å", "delta_e_kj_per_mol": 0.0}
{"conformer": "2", "shape": "O1-C2-C3-C4 6°; C2-C3-C4-C5 85°; O1-C2-O7-P8 -8°; C2-O7-P8-O9 167°; O7-P8-O10-H19 -41°; hydrogen bond O10-H···O1 1.87 Å", "delta_e_kj_per_mol": 0.3}
{"conformer": "3", "shape": "O1-C2-C3-C4 94°; C2-C3-C4-C5 151°; O1-C2-O7-P8 -11°; C2-O7-P8-O9 168°; O7-P8-O10-H19 -39°; hydrogen bond O10-H···O1 1.86 Å", "delta_e_kj_per_mol": 0.9}
{"conformer": "4", "shape": "O1-C2-C3-C4 82°; C2-C3-C4-C5 28°; O1-C2-O7-P8 -9°; C2-O7-P8-O9 168°; O7-P8-O10-H19 -41°; hydrogen bond O10-H···O1 1.87 Å", "delta_e_kj_per_mol": 5.8}
{"conformer": "5", "shape": "O1-C2-C3-C4 -7°; C2-C3-C4-C5 -85°; O1-C2-O7-P8 0°; C2-O7-P8-O9 180°; O7-P8-O10-H19 -55°; hydrogen bond O10-H···O1 2.18 Å; hydrogen bond O11-H···O1 2.20 Å", "delta_e_kj_per_mol": 6.3}